## Calculated conformers (isolated molecules, atoms numbered as in the SMILES, hydrogens last, machine-learned potential, ±0.4 kJ/mol)

### Cl[C@@H](O[C@]12CCCC[C@H]1CCCCO2)n1cccc1

conformer: shape | relative energy (kJ/mol)
1: Cl1-C2-O3-C4 -130°; C2-O3-C4-C5 -61°; Cl1-C2-N15-C16 -75°; O3 on C4 axial; O14 on C4 equatorial; C10 on C9 axial | 0.0
2: Cl1-C2-O3-C4 -128°; C2-O3-C4-C5 -63°; Cl1-C2-N15-C16 95°; O3 on C4 axial; O14 on C4 equatorial; C10 on C9 axial | 0.1
3: Cl1-C2-O3-C4 -128°; C2-O3-C4-C5 -62°; Cl1-C2-N15-C16 106° | 14.5
4: Cl1-C2-O3-C4 -152°; C2-O3-C4-C5 -180°; Cl1-C2-N15-C16 84°; O3 on C4 axial; O14 on C4 equatorial; C10 on C9 axial | 21.5

### O/C=C/[C@@H]1C[C@@H]1Cl

1: H8-O1-C2-C3 -2°; C2-C3-C4-C5 -34° | 0.0
2: H8-O1-C2-C3 -178°; C2-C3-C4-C5 -31° | 5.6

### O/C=C\[C@@H]1C[C@H]1Cl

1: H8-O1-C2-C3 1°; C2-C3-C4-C5 129° | 0.0
2: H8-O1-C2-C3 0°; C2-C3-C4-C5 -53° | 1.3
3: H8-O1-C2-C3 179°; C2-C3-C4-C5 37° | 9.7
4: H8-O1-C2-C3 179°; C2-C3-C4-C5 -39° | 10.7
5: H8-O1-C2-C3 180°; C2-C3-C4-C5 114° | 10.9